# Tautomeric equilibria (calculated, isolated molecules, 298.15 K, ±3 kJ/mol)

tautomer A: tautomer B; ΔH (A to B) (kJ/mol); ΔG (A to B) (kJ/mol); B at equilibrium (%)
- CC(=O)OCC(O)=Nc1cccc(C(C)(C)C)c1: CC(=O)OCC(=O)Nc1cccc(C(C)(C)C)c1; -50.6; -50.3; >99
- C=C(O)OCC(=O)Nc1cccc(C(C)(C)C)c1: CC(=O)OCC(=O)Nc1cccc(C(C)(C)C)c1; -110.6; -113.4; >99
- C=C(O)OC=C(O)Nc1cccc(C(C)(C)C)c1: CC(=O)OCC(=O)Nc1cccc(C(C)(C)C)c1; -210.9; -211.3; >99
- C=C(O)OCC(O)=Nc1cccc(C(C)(C)C)c1: CC(=O)OCC(=O)Nc1cccc(C(C)(C)C)c1; -158.0; -161.7; >99